Conformers (computed, isolated molecules, atoms numbered as in the SMILES, hydrogens last, ±0.1 kcal/mol):

O=C(CNc1cc2ccccc2cn1)c1nnno1

| conformer | shape | energy above the lowest (kcal/mol) |
| --- | --- | --- |
| 1 | O1-C2-C3-N4 34°; C2-C3-N4-C5 57°; C3-N4-C5-C6 -172°; O1-C2-C15-N16 172° | 0.00 |
| 2 | O1-C2-C3-N4 7°; C2-C3-N4-C5 -164°; C3-N4-C5-C6 166°; O1-C2-C15-N16 -176° | 0.83 |
| 3 | O1-C2-C3-N4 52°; C2-C3-N4-C5 66°; C3-N4-C5-C6 165°; O1-C2-C15-N16 159° | 1.08 |
| 4 | O1-C2-C3-N4 42°; C2-C3-N4-C5 55°; C3-N4-C5-C6 -172°; O1-C2-C15-N16 -10° | 1.95 |

O=C(CNc1cc2cncnc2cn1)c1nc(CCO)n[nH]1

| conformer | shape | energy above the lowest (kcal/mol) |
| --- | --- | --- |
| 1 | O1-C2-C3-N4 154°; C2-C3-N4-C5 -49°; C3-N4-C5-C6 165°; O1-C2-C15-N16 171°; N16-C17-C18-C19 45°; hydrogen bond O20-H···N16 2.03 Å | 0.00 |
| 2 | O1-C2-C3-N4 -5°; C2-C3-N4-C5 165°; C3-N4-C5-C6 13°; O1-C2-C15-N16 179°; N16-C17-C18-C19 41°; hydrogen bond O20-H···N16 2.09 Å | 0.53 |
| 3 | O1-C2-C3-N4 5°; C2-C3-N4-C5 -161°; C3-N4-C5-C6 167°; O1-C2-C15-N16 -179°; N16-C17-C18-C19 -63° | 2.92 |
| 4 | O1-C2-C3-N4 12°; C2-C3-N4-C5 64°; C3-N4-C5-C6 -165°; O1-C2-C15-N16 179°; N16-C17-C18-C19 -63° | 2.97 |
| 5 | O1-C2-C3-N4 -146°; C2-C3-N4-C5 57°; C3-N4-C5-C6 -165°; O1-C2-C15-N16 -169°; N16-C17-C18-C19 64° | 3.43 |

O=C(CNc1ccc2nccnc2c1)Oc1cccc2ncsc12

| conformer | shape | energy above the lowest (kcal/mol) |
| --- | --- | --- |
| 1 | O1-C2-C3-N4 30°; C2-C3-N4-C5 63°; C3-N4-C5-C6 -164°; O1-C2-O15-C16 0°; C2-O15-C16-C17 113° | 0.00 |
| 2 | O1-C2-C3-N4 -12°; C2-C3-N4-C5 162°; C3-N4-C5-C6 -166°; O1-C2-O15-C16 -3°; C2-O15-C16-C17 108° | 0.35 |
| 3 | O1-C2-C3-N4 9°; C2-C3-N4-C5 -165°; C3-N4-C5-C6 167°; O1-C2-O15-C16 0°; C2-O15-C16-C17 110° | 0.38 |
| 4 | O1-C2-C3-N4 -10°; C2-C3-N4-C5 164°; C3-N4-C5-C6 -166°; O1-C2-O15-C16 -2°; C2-O15-C16-C17 61° | 0.49 |
| 5 | O1-C2-C3-N4 -11°; C2-C3-N4-C5 169°; C3-N4-C5-C6 -169°; O1-C2-O15-C16 -1°; C2-O15-C16-C17 59° | 0.53 |

O=C(CNc1ncno1)O[C@@H]1CCc2cc[nH]c2N1

| conformer | shape | energy above the lowest (kcal/mol) |
| --- | --- | --- |
| 1 | O1-C2-C3-N4 -9°; C2-C3-N4-C5 -70°; C3-N4-C5-N6 -17°; O1-C2-O10-C11 1°; C2-O10-C11-C12 -173°; hydrogen bond N19-H···O1 2.30 Å | 0.00 |
| 2 | O1-C2-C3-N4 -179°; C2-C3-N4-C5 -71°; C3-N4-C5-N6 -21°; O1-C2-O10-C11 -2°; C2-O10-C11-C12 -172° | 0.33 |
| 3 | O1-C2-C3-N4 6°; C2-C3-N4-C5 -168°; C3-N4-C5-N6 170°; O1-C2-O10-C11 0°; C2-O10-C11-C12 -173°; hydrogen bond N19-H···O1 2.29 Å | 0.58 |
| 4 | O1-C2-C3-N4 -154°; C2-C3-N4-C5 56°; C3-N4-C5-N6 21°; O1-C2-O10-C11 20°; C2-O10-C11-C12 -122° | 1.53 |
| 5 | O1-C2-C3-N4 -5°; C2-C3-N4-C5 171°; C3-N4-C5-N6 8°; O1-C2-O10-C11 1°; C2-O10-C11-C12 -81° | 1.70 |

O=C(CNc1nnno1)Oc1ccc2nccnc2c1

| conformer | shape | energy above the lowest (kcal/mol) |
| --- | --- | --- |
| 1 | O1-C2-C3-N4 2°; C2-C3-N4-C5 -174°; C3-N4-C5-N6 -3°; O1-C2-O10-C11 1°; C2-O10-C11-C12 64° | 0.00 |
| 2 | O1-C2-C3-N4 12°; C2-C3-N4-C5 68°; C3-N4-C5-N6 15°; O1-C2-O10-C11 -4°; C2-O10-C11-C12 -63° | 0.06 |
| 3 | O1-C2-C3-N4 2°; C2-C3-N4-C5 -166°; C3-N4-C5-N6 -7°; O1-C2-O10-C11 3°; C2-O10-C11-C12 -125° | 0.33 |
| 4 | O1-C2-C3-N4 11°; C2-C3-N4-C5 69°; C3-N4-C5-N6 16°; O1-C2-O10-C11 -3°; C2-O10-C11-C12 119° | 0.75 |
| 5 | O1-C2-C3-N4 -11°; C2-C3-N4-C5 -73°; C3-N4-C5-N6 -17°; O1-C2-O10-C11 0°; C2-O10-C11-C12 -96° | 0.82 |

O=C(CO)[C@@]1(O)OCc2cncnc2[C@@H]1O

| conformer | shape | energy above the lowest (kcal/mol) |
| --- | --- | --- |
| 1 | O1-C2-C3-O4 -6°; C2-C3-O4-H19 8°; O1-C2-C5-O6 -7°; C2-C5-O6-H20 11°; C14-C15-O16-H26 19°; hydrogen bond O4-H···O1 2.09 Å; hydrogen bond O6-H···O1 2.00 Å; hydrogen bond O16-H···N13 2.13 Å | 0.00 |
| 2 | O1-C2-C3-O4 6°; C2-C3-O4-H19 -5°; O1-C2-C5-O6 154°; C2-C5-O6-H20 -96°; C14-C15-O16-H26 39°; hydrogen bond O4-H···O1 2.05 Å; hydrogen bond O6-H···O16 2.07 Å; hydrogen bond O16-H···N13 2.22 Å | 0.25 |